Heats of reaction (computed, isolated molecules, 298.15 K, ±3 kJ/mol)

{"reaction": "CN(C)c1ccc2cccc(C(F)(F)F)c2c1 + O[N+](=O)[O-] -> CN(C)c1cc([N+](=O)[O-])c2cccc(C(F)(F)F)c2c1 + O", "heat_of_reaction_kj_per_mol": -110.9, "gibbs_energy_of_reaction_kj_per_mol": -105.8, "log10_k": 18.5}
{"reaction": "CN(C)c1ccc2cccc(C(F)(F)F)c2c1 + ClCl -> CN(C)c1ccc2ccc(Cl)c(C(F)(F)F)c2c1 + Cl", "heat_of_reaction_kj_per_mol": -92.3, "gibbs_energy_of_reaction_kj_per_mol": -90.4, "log10_k": 15.8}
{"reaction": "CN(C)c1ccc2cccc(C(F)(F)F)c2c1 + C -> Cc1cccc2ccc(N(C)C)cc12 + FC(F)F", "heat_of_reaction_kj_per_mol": 20.9, "gibbs_energy_of_reaction_kj_per_mol": 13.0, "log10_k": -2.3}
{"reaction": "CN(C)c1ccc2cccc(C(F)(F)F)c2c1 + O[N+](=O)[O-] -> CN(C)c1ccc2ccc([N+](=O)[O-])c(C(F)(F)F)c2c1 + O", "heat_of_reaction_kj_per_mol": -85.6, "gibbs_energy_of_reaction_kj_per_mol": -80.4, "log10_k": 14.1}
{"reaction": "O=C(NCO)OCC1CC1 + C -> CC1CC1 + COC(=O)NCO", "heat_of_reaction_kj_per_mol": 23.9, "gibbs_energy_of_reaction_kj_per_mol": 14.2, "log10_k": -2.5}
{"reaction": "O=C(NCO)OCC1CC1 -> O=CNC(=O)OCC1CC1 + [H][H]", "heat_of_reaction_kj_per_mol": 38.1, "gibbs_energy_of_reaction_kj_per_mol": 2.1, "log10_k": -0.4}
{"reaction": "O=C(NCO)OCC1CC1 + ClCl -> O=C(NC(O)Cl)OCC1CC1 + Cl", "heat_of_reaction_kj_per_mol": -133.6, "gibbs_energy_of_reaction_kj_per_mol": -128.3, "log10_k": 22.5}
{"reaction": "O=C(NCO)OCC1CC1 + O -> NCO + O=C(O)OCC1CC1", "heat_of_reaction_kj_per_mol": 35.3, "gibbs_energy_of_reaction_kj_per_mol": 29.4, "log10_k": -5.2}